**Computed conformers (gas phase, atoms numbered as in the SMILES, hydrogens last, ±0.1 kcal/mol)**

CC(C)C[C@H](N)CC#N

| conformer | shape | ΔE (kcal/mol) |
| --- | --- | --- |
| 1 | C1-C2-C4-C5 180°; C2-C4-C5-N6 -56°; C4-C5-N6-H20 -61°; C4-C5-C7-C8 180° | 0.00 |
| 2 | C1-C2-C4-C5 -61°; C2-C4-C5-N6 -58°; C4-C5-N6-H20 -62°; C4-C5-C7-C8 64° | 0.09 |
| 3 | C1-C2-C4-C5 57°; C2-C4-C5-N6 179°; C4-C5-N6-H20 60°; C4-C5-C7-C8 58° | 0.17 |
| 4 | C1-C2-C4-C5 57°; C2-C4-C5-N6 179°; C4-C5-N6-H20 174°; C4-C5-C7-C8 178° | 0.29 |
| 5 | C1-C2-C4-C5 -59°; C2-C4-C5-N6 -63°; C4-C5-N6-H20 174°; C4-C5-C7-C8 -65° | 0.37 |

CC(C)C[C@H](N)CC(C)(C)C

| conformer | shape | ΔE (kcal/mol) |
| --- | --- | --- |
| 1 | C1-C2-C4-C5 -179°; C2-C4-C5-N6 -55°; C4-C5-N6-H22 54°; C4-C5-C7-C8 -171°; C5-C7-C8-C9 -78° | 0.00 |
| 2 | C1-C2-C4-C5 180°; C2-C4-C5-N6 -50°; C4-C5-N6-H22 -178°; C4-C5-C7-C8 -64°; C5-C7-C8-C9 -41° | 1.23 |
| 3 | C1-C2-C4-C5 59°; C2-C4-C5-N6 -98°; C4-C5-N6-H22 54°; C4-C5-C7-C8 -89°; C5-C7-C8-C9 -67° | 1.78 |
| 4 | C1-C2-C4-C5 99°; C2-C4-C5-N6 -56°; C4-C5-N6-H22 -64°; C4-C5-C7-C8 -172°; C5-C7-C8-C9 163° | 2.21 |
| 5 | C1-C2-C4-C5 57°; C2-C4-C5-N6 -90°; C4-C5-N6-H22 -71°; C4-C5-C7-C8 -92°; C5-C7-C8-C9 55° | 2.34 |

CC(C)CC(N)CC(C)C

| conformer | shape | ΔE (kcal/mol) |
| --- | --- | --- |
| 1 | C1-C2-C4-C5 -57°; C2-C4-C5-N6 -60°; C4-C5-N6-H21 178°; C4-C5-C7-C8 -179°; C5-C7-C8-C9 180° | 0.00 |
| 2 | C1-C2-C4-C5 179°; C2-C4-C5-N6 -176°; C4-C5-N6-H21 -66°; C4-C5-C7-C8 178°; C5-C7-C8-C9 -177° | 0.70 |
| 3 | C1-C2-C4-C5 70°; C2-C4-C5-N6 -75°; C4-C5-N6-H21 -63°; C4-C5-C7-C8 179°; C5-C7-C8-C9 -178° | 2.11 |
| 4 | C1-C2-C4-C5 -98°; C2-C4-C5-N6 -175°; C4-C5-N6-H21 52°; C4-C5-C7-C8 179°; C5-C7-C8-C9 -179° | 2.46 |

CC(C)C[C@H](N)CC(N)=O

| conformer | shape | ΔE (kcal/mol) |
| --- | --- | --- |
| 1 | C1-C2-C4-C5 -178°; C2-C4-C5-N6 177°; C4-C5-N6-H21 48°; C4-C5-C7-C8 49°; C5-C7-C8-N9 56°; hydrogen bond N9-H···N6 2.10 Å | 0.00 |
| 2 | C1-C2-C4-C5 -57°; C2-C4-C5-N6 -62°; C4-C5-N6-H21 54°; C4-C5-C7-C8 52°; C5-C7-C8-N9 52°; hydrogen bond N9-H···N6 2.09 Å | 0.57 |
| 3 | C1-C2-C4-C5 176°; C2-C4-C5-N6 -177°; C4-C5-N6-H21 -56°; C4-C5-C7-C8 -164°; C5-C7-C8-N9 -44°; hydrogen bond N9-H···N6 2.05 Å | 0.77 |
| 4 | C1-C2-C4-C5 177°; C2-C4-C5-N6 -145°; C4-C5-N6-H21 -56°; C4-C5-C7-C8 -160°; C5-C7-C8-N9 -48°; hydrogen bond N9-H···N6 2.08 Å | 2.52 |
| 5 | C1-C2-C4-C5 -58°; C2-C4-C5-N6 -56°; C4-C5-N6-H21 -58°; C4-C5-C7-C8 64°; C5-C7-C8-N9 -165°; hydrogen bond N6-H···O10 2.22 Å | 2.58 |

CC(C)C[C@H](N)CCN

| conformer | shape | ΔE (kcal/mol) |
| --- | --- | --- |
| 1 | C1-C2-C4-C5 178°; C2-C4-C5-N6 -176°; C4-C5-N6-H20 -62°; C4-C5-C7-C8 -174°; C5-C7-C8-N9 -77°; hydrogen bond N9-H···N6 2.24 Å | 0.00 |
| 2 | C1-C2-C4-C5 180°; C2-C4-C5-N6 -56°; C4-C5-N6-H20 56°; C4-C5-C7-C8 -180°; C5-C7-C8-N9 57° | 0.44 |
| 3 | C1-C2-C4-C5 179°; C2-C4-C5-N6 -180°; C4-C5-N6-H20 56°; C4-C5-C7-C8 179°; C5-C7-C8-N9 63° | 1.07 |
| 4 | C1-C2-C4-C5 -58°; C2-C4-C5-N6 -63°; C4-C5-N6-H20 63°; C4-C5-C7-C8 55°; C5-C7-C8-N9 67° | 1.23 |
| 5 | C1-C2-C4-C5 -178°; C2-C4-C5-N6 -178°; C4-C5-N6-H20 -179°; C4-C5-C7-C8 56°; C5-C7-C8-N9 178° | 1.66 |

CC(C)C[C@H](N)CF

| conformer | shape | ΔE (kcal/mol) |
| --- | --- | --- |
| 1 | C1-C2-C4-C5 178°; C2-C4-C5-N6 -60°; C4-C5-N6-H19 68°; C4-C5-C7-F8 -177° | 0.00 |
| 2 | C1-C2-C4-C5 178°; C2-C4-C5-N6 -59°; C4-C5-N6-H19 -59°; C4-C5-C7-F8 -62° | 1.24 |
| 3 | C1-C2-C4-C5 68°; C2-C4-C5-N6 -78°; C4-C5-N6-H19 -55°; C4-C5-C7-F8 178° | 1.85 |
| 4 | C1-C2-C4-C5 -46°; C2-C4-C5-N6 -62°; C4-C5-N6-H19 -56°; C4-C5-C7-F8 -180° | 2.27 |
| 5 | C1-C2-C4-C5 68°; C2-C4-C5-N6 -79°; C4-C5-N6-H19 -177°; C4-C5-C7-F8 -63° | 2.64 |